# Bond strengths, computed (gas phase, 298.15 K, from a machine-learned potential, ±0.5 kcal/mol)

## CSc1csc(Br)n1

bond: radicals formed, bond dissociation enthalpy (kcal/mol)
C-S: [CH3] + [S]c1csc(Br)n1, 67.5
C-Br: CSc1cs[c]n1 + [Br], 78.1
C-S: C[S] + Brc1n[c]cs1, 88.5
C-H: [CH2]Sc1csc(Br)n1 + [H], 94.9
C-H: CSc1[c]sc(Br)n1 + [H], 119.2

## c1cnc2ccsc2c1

C-H: [c]1ccc2sccc2n1 + [H], 107.4
C-H: [c]1ccnc2ccsc12 + [H], 112.5
C-H: [c]1cnc2ccsc2c1 + [H], 113.7
C-H: [c]1cc2ncccc2s1 + [H], 117.0
C-H: [c]1csc2cccnc12 + [H], 117.1

## Nc1cccc(C=CCC=O)c1

C-C: [CH2]C=Cc1cccc(N)c1 + [CH]=O, 64.1
C-H: Nc1cccc(C=C[CH]C=O)c1 + [H], 75.5
C-H: Nc1cccc(C=CC[C]=O)c1 + [H], 88.9
N-H: [NH]c1cccc(C=CCC=O)c1 + [H], 91.0
C-C: [CH]=Cc1cccc(N)c1 + [CH2]C=O, 93.7
C-N: [NH2] + O=CCC=Cc1c[c]ccc1, 104.2
C-H: Nc1cccc([C]=CCC=O)c1 + [H], 104.5
C-H: Nc1cccc(C=[C]CC=O)c1 + [H], 108.9
C-H: Nc1c[c]cc(C=CCC=O)c1 + [H], 112.5
C-H: Nc1[c]c(C=CCC=O)ccc1 + [H], 112.9
C-H: Nc1[c]ccc(C=CCC=O)c1 + [H], 113.5
C-H: Nc1cc[c]c(C=CCC=O)c1 + [H], 113.9
C-C: Nc1c[c]ccc1 + [CH]=CCC=O, 116.7

## C=Cn1cnc(OC)n1

C-O: C=Cn1cnc([O])n1 + [CH3], 67.4
C-N: [CH]=C + COC1=N[N]C=N1, 98.6
C-H: [CH2]Oc1ncn(C=C)n1 + [H], 99.2
C-O: C=Cn1cn[c]n1 + C[O], 111.3
C-H: C=[C]n1cnc(OC)n1 + [H], 113.2
C-H: [CH]=Cn1cnc(OC)n1 + [H], 114.3
C-H: C=Cn1[c]nc(OC)n1 + [H], 118.4